A distorted molecule: calculated positions (Å) and forces (eV/Å, ±0.009); atoms in the order of the SMILES, hydrogens last

Cc1cccnc1N=[N+]=[N-]:

Energy above the relaxed shape: 1.766 eV

{"atoms": ["C", "C", "C", "C", "C", "N", "C", "N", "N", "N", "H", "H", "H", "H", "H", "H"],
 "positions": [[2.134, -0.243, -0.187], [0.639, -0.276, -0.275], [-0.046, -1.068, -1.182], [-1.439, -1.054, -1.216], [-2.107, -0.231, -0.328], [-1.479, 0.549, 0.56], [0.11, 0.507, 0.573], [0.539, 1.33, 1.496], [-0.205, 2.019, 2.215], [-0.768, 2.692, 2.922], [2.471, -0.528, 0.807], [2.511, 0.762, -0.375], [2.572, -0.922, -0.915], [0.511, -1.698, -1.863], [-1.989, -1.664, -1.916], [-3.188, -0.183, -0.315]],
 "forces": [[0.78, -0.538, -0.589], [4.933, -2.234, -2.303], [-1.727, -0.429, -0.525], [1.408, -0.708, -0.749], [0.886, 1.466, 1.668], [2.508, -0.615, -0.588], [-11.754, 1.712, 1.453], [2.704, 2.189, 2.517], [-0.111, -0.881, -0.975], [0.16, 0.039, 0.058], [0.027, -0.054, -0.012], [0.024, -0.022, -0.05], [0.174, 0.008, 0.017], [0.018, 0.057, 0.068], [0.036, -0.034, -0.034], [-0.068, 0.043, 0.044]]}